# Computed reaction enthalpies from bond strengths (gas phase, 298.15 K, bond dissociation enthalpies in kJ/mol, machine-learned potential, ±1.8 kJ/mol)

CC(Cl)CN + Br → NBr + CC(C)Cl
Broken: N-C in CC(Cl)CN 361.8, Br-H in Br 364.7
Formed: N-Br in NBr 217.8, C-H in CC(C)Cl 425.0
ΔH = 726.5 - 642.8 = 83.7 kJ/mol